**Conformers, computed (gas phase, atoms numbered as in the SMILES, hydrogens last, ±0.1 kcal/mol)**

**CC#CCC(=S)OC[Si](C)(C)C**

| conformer | shape | ΔE (kcal/mol) |
| --- | --- | --- |
| 1 | C3-C4-C5-S6 113°; C4-C5-O7-C8 171°; C5-O7-C8-Si9 -97°; O7-C8-Si9-C10 61° | 0.00 |
| 2 | C3-C4-C5-S6 110°; C4-C5-O7-C8 171°; C5-O7-C8-Si9 -97°; O7-C8-Si9-C10 62° | 0.01 |
| 3 | C3-C4-C5-S6 109°; C4-C5-O7-C8 171°; C5-O7-C8-Si9 -98°; O7-C8-Si9-C10 -179° | 0.01 |
| 4 | C3-C4-C5-S6 -129°; C4-C5-O7-C8 -177°; C5-O7-C8-Si9 171°; O7-C8-Si9-C10 -55° | 0.37 |
| 5 | C3-C4-C5-S6 130°; C4-C5-O7-C8 177°; C5-O7-C8-Si9 -171°; O7-C8-Si9-C10 175° | 0.42 |

**CC#CCOC(=S)CC(C)C**

| conformer | shape | ΔE (kcal/mol) |
| --- | --- | --- |
| 1 | C3-C4-O5-C6 -179°; C4-O5-C6-S7 -1°; O5-C6-C8-C9 -105°; C6-C8-C9-C10 -178° | 0.00 |
| 2 | C3-C4-O5-C6 79°; C4-O5-C6-S7 4°; O5-C6-C8-C9 103°; C6-C8-C9-C10 178° | 0.08 |
| 3 | C3-C4-O5-C6 -180°; C4-O5-C6-S7 0°; O5-C6-C8-C9 63°; C6-C8-C9-C10 60° | 0.08 |
| 4 | C3-C4-O5-C6 78°; C4-O5-C6-S7 4°; O5-C6-C8-C9 102°; C6-C8-C9-C10 177° | 0.09 |
| 5 | C3-C4-O5-C6 79°; C4-O5-C6-S7 5°; O5-C6-C8-C9 63°; C6-C8-C9-C10 57° | 0.21 |

**CC#CCOC(=S)CCC#N**

| conformer | shape | ΔE (kcal/mol) |
| --- | --- | --- |
| 1 | C3-C4-O5-C6 178°; C4-O5-C6-S7 1°; O5-C6-C8-C9 70°; C6-C8-C9-C10 -179° | 0.00 |
| 2 | C3-C4-O5-C6 -180°; C4-O5-C6-S7 0°; O5-C6-C8-C9 -75°; C6-C8-C9-C10 178° | 0.02 |
| 3 | C3-C4-O5-C6 79°; C4-O5-C6-S7 4°; O5-C6-C8-C9 82°; C6-C8-C9-C10 -178° | 0.14 |
| 4 | C3-C4-O5-C6 79°; C4-O5-C6-S7 4°; O5-C6-C8-C9 82°; C6-C8-C9-C10 -178° | 0.15 |
| 5 | C3-C4-O5-C6 -179°; C4-O5-C6-S7 1°; O5-C6-C8-C9 49°; C6-C8-C9-C10 60° | 0.21 |

**CC#CCOC(=S)COC**

| conformer | shape | ΔE (kcal/mol) |
| --- | --- | --- |
| 1 | C3-C4-O5-C6 -179°; C4-O5-C6-S7 1°; O5-C6-C8-O9 -174°; C6-C8-O9-C10 80° | 0.00 |
| 2 | C3-C4-O5-C6 -177°; C4-O5-C6-S7 -1°; O5-C6-C8-O9 -29°; C6-C8-O9-C10 -70° | 0.10 |
| 3 | C3-C4-O5-C6 78°; C4-O5-C6-S7 5°; O5-C6-C8-O9 40°; C6-C8-O9-C10 66° | 0.19 |
| 4 | C3-C4-O5-C6 79°; C4-O5-C6-S7 1°; O5-C6-C8-O9 -37°; C6-C8-O9-C10 -68° | 0.49 |
| 5 | C3-C4-O5-C6 179°; C4-O5-C6-S7 1°; O5-C6-C8-O9 96°; C6-C8-O9-C10 -70° | 1.59 |

**CC#CCOC(=S)Cc1ccc(F)cc1**

| conformer | shape | ΔE (kcal/mol) |
| --- | --- | --- |
| 1 | C3-C4-O5-C6 179°; C4-O5-C6-S7 2°; O5-C6-C8-C9 79°; C6-C8-C9-C10 95° | 0.00 |
| 2 | C3-C4-O5-C6 178°; C4-O5-C6-S7 2°; O5-C6-C8-C9 77°; C6-C8-C9-C10 93° | 0.00 |
| 3 | C3-C4-O5-C6 180°; C4-O5-C6-S7 2°; O5-C6-C8-C9 79°; C6-C8-C9-C10 96° | 0.00 |
| 4 | C3-C4-O5-C6 -178°; C4-O5-C6-S7 1°; O5-C6-C8-C9 83°; C6-C8-C9-C10 95° | 0.03 |
| 5 | C3-C4-O5-C6 78°; C4-O5-C6-S7 8°; O5-C6-C8-C9 82°; C6-C8-C9-C10 92° | 0.26 |

**CC#CCOC(C)=S**

| conformer | shape | ΔE (kcal/mol) |
| --- | --- | --- |
| 1 | C3-C4-O5-C6 -179°; C4-O5-C6-C7 -180° | 0.00 |
| 2 | C3-C4-O5-C6 80°; C4-O5-C6-C7 -177° | 0.45 |
| 3 | C3-C4-O5-C6 75°; C4-O5-C6-C7 7° | 7.14 |
| 4 | C3-C4-O5-C6 75°; C4-O5-C6-C7 7° | 7.14 |